**Computed bond strengths (gas phase, 298.15 K, from a machine-learned potential, ±0.02 eV)**

O=C(O)C1CC(=O)N(S)C1

{"bond": "O-H", "radicals_formed": "[O]C(=O)C1CC(=O)N(S)C1 + hydrogen atom, [H]", "bond_dissociation_enthalpy_ev": 4.787}
{"bond": "C-O", "radicals_formed": "O=[C]C1CC(=O)N(S)C1 + hydroxyl radical, [OH]", "bond_dissociation_enthalpy_ev": 4.782}
{"bond": "C-H", "radicals_formed": "O=C(O)C1[CH]C(=O)N(S)C1 + hydrogen atom, [H]", "bond_dissociation_enthalpy_ev": 4.161}
{"bond": "C-H", "radicals_formed": "O=C(O)C1[CH]N(S)C(=O)C1 + hydrogen atom, [H]", "bond_dissociation_enthalpy_ev": 4.073}
{"bond": "C-H", "radicals_formed": "O=C(O)[C]1CC(=O)N(S)C1 + hydrogen atom, [H]", "bond_dissociation_enthalpy_ev": 3.987}
{"bond": "C-C", "radicals_formed": "O=[C]O + O=C1C[CH]CN1S", "bond_dissociation_enthalpy_ev": 3.885}
{"bond": "S-H", "radicals_formed": "O=C(O)C1CC(=O)N([S])C1 + hydrogen atom, [H]", "bond_dissociation_enthalpy_ev": 3.261}
{"bond": "N-S", "radicals_formed": "O=C1CC(C(=O)O)C[N]1 + sulfanyl radical, [SH]", "bond_dissociation_enthalpy_ev": 3.072}

O=C(O)CC(O)Cl

{"bond": "O-H", "radicals_formed": "[O]C(=O)CC(O)Cl + hydrogen atom, [H]", "bond_dissociation_enthalpy_ev": 4.886}
{"bond": "C-O", "radicals_formed": "O=[C]CC(O)Cl + hydroxyl radical, [OH]", "bond_dissociation_enthalpy_ev": 4.828}
{"bond": "O-H", "radicals_formed": "[O]C(Cl)CC(=O)O + hydrogen atom, [H]", "bond_dissociation_enthalpy_ev": 4.730}
{"bond": "C-O", "radicals_formed": "O=C(O)C[CH]Cl + hydroxyl radical, [OH]", "bond_dissociation_enthalpy_ev": 4.257}
{"bond": "C-H", "radicals_formed": "O=C(O)C[C](O)Cl + hydrogen atom, [H]", "bond_dissociation_enthalpy_ev": 4.162}
{"bond": "C-H", "radicals_formed": "O=C(O)[CH]C(O)Cl + hydrogen atom, [H]", "bond_dissociation_enthalpy_ev": 4.157}
{"bond": "C-C", "radicals_formed": "O=[C]O + [CH2]C(O)Cl", "bond_dissociation_enthalpy_ev": 4.077}
{"bond": "C-C", "radicals_formed": "[CH2]C(=O)O + O[CH]Cl", "bond_dissociation_enthalpy_ev": 3.703}
{"bond": "C-Cl", "radicals_formed": "O=C(O)C[CH]O + chlorine atom, [Cl]", "bond_dissociation_enthalpy_ev": 3.600}

CN(C)C1CC(Cc2ccccc2)CO1

{"bond": "C-H", "radicals_formed": "CN(C)C1CC(Cc2cc[c]cc2)CO1 + hydrogen atom, [H]", "bond_dissociation_enthalpy_ev": 4.897}
{"bond": "C-H", "radicals_formed": "CN(C)C1CC(Cc2[c]cccc2)CO1 + hydrogen atom, [H]", "bond_dissociation_enthalpy_ev": 4.878}
{"bond": "C-H", "radicals_formed": "CN(C)C1CC(Cc2c[c]ccc2)CO1 + hydrogen atom, [H]", "bond_dissociation_enthalpy_ev": 4.878}
{"bond": "C-C", "radicals_formed": "[CH2]C1COC(N(C)C)C1 + phenyl radical, [c]1ccccc1", "bond_dissociation_enthalpy_ev": 4.457}
{"bond": "C-H", "radicals_formed": "CN(C)C1[CH]C(Cc2ccccc2)CO1 + hydrogen atom, [H]", "bond_dissociation_enthalpy_ev": 4.274}
{"bond": "C-H", "radicals_formed": "CN(C)C1C[C](Cc2ccccc2)CO1 + hydrogen atom, [H]", "bond_dissociation_enthalpy_ev": 4.181}
{"bond": "C-H", "radicals_formed": "[CH2]N(C)C1CC(Cc2ccccc2)CO1 + hydrogen atom, [H]", "bond_dissociation_enthalpy_ev": 4.070}
{"bond": "C-H", "radicals_formed": "CN(C)C1CC(Cc2ccccc2)[CH]O1 + hydrogen atom, [H]", "bond_dissociation_enthalpy_ev": 4.054}
{"bond": "C-H", "radicals_formed": "CN(C)[C]1CC(Cc2ccccc2)CO1 + hydrogen atom, [H]", "bond_dissociation_enthalpy_ev": 3.999}
{"bond": "C-H", "radicals_formed": "CN(C)C1CC([CH]c2ccccc2)CO1 + hydrogen atom, [H]", "bond_dissociation_enthalpy_ev": 3.837}
{"bond": "C-N", "radicals_formed": "methyl radical, [CH3] + C[N]C1CC(Cc2ccccc2)CO1", "bond_dissociation_enthalpy_ev": 3.478}
{"bond": "C-N", "radicals_formed": "C[N]C + [CH]1CC(Cc2ccccc2)CO1", "bond_dissociation_enthalpy_ev": 3.451}
{"bond": "C-C", "radicals_formed": "CN(C)C1C[CH]CO1 + benzyl radical, [CH2]c1ccccc1", "bond_dissociation_enthalpy_ev": 3.302}

O=C(CC(F)(F)F)c1cccc(Br)c1

{"bond": "C-F", "radicals_formed": "O=C(C[C](F)F)c1cccc(Br)c1 + fluorine atom, [F]", "bond_dissociation_enthalpy_ev": 5.485}
{"bond": "C-H", "radicals_formed": "O=C(CC(F)(F)F)c1cc[c]c(Br)c1 + hydrogen atom, [H]", "bond_dissociation_enthalpy_ev": 4.959}
{"bond": "C-H", "radicals_formed": "O=C(CC(F)(F)F)c1c[c]cc(Br)c1 + hydrogen atom, [H]", "bond_dissociation_enthalpy_ev": 4.905}
{"bond": "C-H", "radicals_formed": "O=C(CC(F)(F)F)c1[c]c(Br)ccc1 + hydrogen atom, [H]", "bond_dissociation_enthalpy_ev": 4.896}
{"bond": "C-H", "radicals_formed": "O=C(CC(F)(F)F)c1[c]ccc(Br)c1 + hydrogen atom, [H]", "bond_dissociation_enthalpy_ev": 4.876}
{"bond": "C-H", "radicals_formed": "O=C([CH]C(F)(F)F)c1cccc(Br)c1 + hydrogen atom, [H]", "bond_dissociation_enthalpy_ev": 4.270}
{"bond": "C-C", "radicals_formed": "O=[C]CC(F)(F)F + Brc1c[c]ccc1", "bond_dissociation_enthalpy_ev": 4.227}
{"bond": "C-C", "radicals_formed": "[CH2]C(=O)c1cccc(Br)c1 + F[C](F)F", "bond_dissociation_enthalpy_ev": 3.961}
{"bond": "C-C", "radicals_formed": "O=[C]c1cccc(Br)c1 + [CH2]C(F)(F)F", "bond_dissociation_enthalpy_ev": 3.613}
{"bond": "C-Br", "radicals_formed": "O=C(CC(F)(F)F)c1c[c]ccc1 + bromine atom, [Br]", "bond_dissociation_enthalpy_ev": 3.539}

COC(=O)C1CC=CCC1

{"bond": "C-H", "radicals_formed": "COC(=O)C1CC=[C]CC1 + hydrogen atom, [H]", "bond_dissociation_enthalpy_ev": 4.763}
{"bond": "C-H", "radicals_formed": "COC(=O)C1C[C]=CCC1 + hydrogen atom, [H]", "bond_dissociation_enthalpy_ev": 4.756}
{"bond": "C-O", "radicals_formed": "methoxy radical, C[O] + O=[C]C1CC=CCC1", "bond_dissociation_enthalpy_ev": 4.347}
{"bond": "C-H", "radicals_formed": "COC(=O)C1[CH]CC=CC1 + hydrogen atom, [H]", "bond_dissociation_enthalpy_ev": 4.322}
{"bond": "C-H", "radicals_formed": "[CH2]OC(=O)C1CC=CCC1 + hydrogen atom, [H]", "bond_dissociation_enthalpy_ev": 4.309}
{"bond": "C-C", "radicals_formed": "CO[C]=O + [CH]1CC=CCC1", "bond_dissociation_enthalpy_ev": 4.018}
{"bond": "C-H", "radicals_formed": "COC(=O)[C]1CC=CCC1 + hydrogen atom, [H]", "bond_dissociation_enthalpy_ev": 3.935}
{"bond": "C-O", "radicals_formed": "methyl radical, [CH3] + [O]C(=O)C1CC=CCC1", "bond_dissociation_enthalpy_ev": 3.781}
{"bond": "C-H", "radicals_formed": "COC(=O)C1[CH]C=CCC1 + hydrogen atom, [H]", "bond_dissociation_enthalpy_ev": 3.681}
{"bond": "C-H", "radicals_formed": "COC(=O)C1C[CH]C=CC1 + hydrogen atom, [H]", "bond_dissociation_enthalpy_ev": 3.648}

CSc1coc(C#N)n1

{"bond": "C-C", "radicals_formed": "CSc1co[c]n1 + [C]#N", "bond_dissociation_enthalpy_ev": 5.745}
{"bond": "C-H", "radicals_formed": "CSc1[c]oc(C#N)n1 + hydrogen atom, [H]", "bond_dissociation_enthalpy_ev": 5.329}
{"bond": "C-H", "radicals_formed": "[CH2]Sc1coc(C#N)n1 + hydrogen atom, [H]", "bond_dissociation_enthalpy_ev": 4.156}
{"bond": "C-S", "radicals_formed": "C[S] + N#Cc1n[c]co1", "bond_dissociation_enthalpy_ev": 4.034}
{"bond": "C-S", "radicals_formed": "methyl radical, [CH3] + N#Cc1nc([S])co1", "bond_dissociation_enthalpy_ev": 2.973}